Conformers (computed, isolated molecules, atoms numbered as in the SMILES, hydrogens last, ±0.4 kJ/mol):

**CC(C)[C@@H]1CCO[C@H](NCc2c[nH]nn2)C1**

| conformer | shape | energy above the lowest (kJ/mol) |
| --- | --- | --- |
| 1 | C1-C2-C4-C5 56°; O7-C8-N9-C10 62°; C8-N9-C10-C11 79°; N9-C10-C11-C12 29°; C2 on C4 equatorial; N9 on C8 equatorial | 0.00 |
| 2 | C1-C2-C4-C5 -169°; O7-C8-N9-C10 -65°; C8-N9-C10-C11 -92°; N9-C10-C11-C12 -36°; C2 on C4 equatorial; N9 on C8 equatorial | 4.30 |
| 3 | C1-C2-C4-C5 -57°; O7-C8-N9-C10 59°; C8-N9-C10-C11 180°; N9-C10-C11-C12 96°; C2 on C4 equatorial; N9 on C8 equatorial | 4.30 |
| 4 | C1-C2-C4-C5 -166°; O7-C8-N9-C10 57°; C8-N9-C10-C11 -85°; N9-C10-C11-C12 108°; C2 on C4 equatorial; N9 on C8 equatorial | 4.95 |
| 5 | C1-C2-C4-C5 -59°; O7-C8-N9-C10 -59°; C8-N9-C10-C11 170°; N9-C10-C11-C12 112°; C2 on C4 equatorial; N9 on C8 equatorial | 6.14 |

**CN(C(=O)Nc1onnc1N(O)CCO)[C@@H]1CS1**

| conformer | shape | energy above the lowest (kJ/mol) |
| --- | --- | --- |
| 1 | C1-N2-C3-O4 -15°; N2-C3-N5-C6 -172°; C3-N5-C6-O7 130°; N9-C10-N11-O12 169°; C10-N11-O12-H23 67°; hydrogen bond O12-H···O4 1.81 Å; hydrogen bond O15-H···O12 2.08 Å | 0.00 |
| 2 | C1-N2-C3-O4 176°; N2-C3-N5-C6 173°; C3-N5-C6-O7 -132°; N9-C10-N11-O12 93°; C10-N11-O12-H23 61°; hydrogen bond O12-H···O4 1.89 Å | 3.75 |
| 3 | C1-N2-C3-O4 170°; N2-C3-N5-C6 -168°; C3-N5-C6-O7 140°; N9-C10-N11-O12 152°; C10-N11-O12-H23 74°; hydrogen bond O12-H···O4 1.86 Å | 10.95 |
| 4 | C1-N2-C3-O4 10°; N2-C3-N5-C6 -170°; C3-N5-C6-O7 137°; N9-C10-N11-O12 152°; C10-N11-O12-H23 92°; hydrogen bond O12-H···O4 1.90 Å | 16.49 |
| 5 | C1-N2-C3-O4 148°; N2-C3-N5-C6 -51°; C3-N5-C6-O7 27°; N9-C10-N11-O12 163°; C10-N11-O12-H23 171°; hydrogen bond N5-H···O12 2.14 Å; hydrogen bond O12-H···O15 1.96 Å | 16.98 |

**NC[C@@H]1NC(=O)[C@H]1Cl**

| conformer | shape | energy above the lowest (kJ/mol) |
| --- | --- | --- |
| 1 | H9-N1-C2-C3 -67°; N1-C2-C3-N4 54° | 0.00 |
| 2 | H9-N1-C2-C3 -74°; N1-C2-C3-N4 -64° | 0.32 |
| 3 | H9-N1-C2-C3 69°; N1-C2-C3-N4 51° | 4.57 |
| 4 | H9-N1-C2-C3 63°; N1-C2-C3-N4 -66° | 5.11 |

**CSc1cc2ccccc2o1**

| conformer | shape | energy above the lowest (kJ/mol) |
| --- | --- | --- |
| 1 | C1-S2-C3-C4 127° | 0.00 |
| 2 | C1-S2-C3-C4 180° | 5.23 |